**Calculated bond lengths and angles (isolated molecules, atoms numbered as in the SMILES, hydrogens last)**

CC(=O)O[C@@H]1C(=O)NC(=O)[C@@H]1P(C)C:

{"bond": "C1-C2", "length_angstrom": 1.494}
{"bond": "C2=O3", "length_angstrom": 1.201}
{"bond": "C2-O4", "length_angstrom": 1.359}
{"bond": "O4-C5", "length_angstrom": 1.416}
{"bond": "C5-C6", "length_angstrom": 1.526}
{"bond": "C6=O7", "length_angstrom": 1.201}
{"bond": "C6-N8", "length_angstrom": 1.381}
{"bond": "N8-C9", "length_angstrom": 1.389}
{"bond": "C9=O10", "length_angstrom": 1.206}
{"bond": "C9-C11", "length_angstrom": 1.510}
{"bond": "C11-P12", "length_angstrom": 1.877}
{"bond": "P12-C13", "length_angstrom": 1.831}
{"bond": "P12-C14", "length_angstrom": 1.837}
{"bond": "C11-C5", "length_angstrom": 1.535}

{"angle": "C1-C2-O3", "value_degrees": 126.7}
{"angle": "C1-C2-O4", "value_degrees": 110.7}
{"angle": "O3-C2-O4", "value_degrees": 122.6}
{"angle": "C2-O4-C5", "value_degrees": 114.0}
{"angle": "O4-C5-C6", "value_degrees": 107.9}
{"angle": "O4-C5-C11", "value_degrees": 115.3}
{"angle": "C6-C5-C11", "value_degrees": 104.9}
{"angle": "C5-C6-O7", "value_degrees": 127.6}
{"angle": "C5-C6-N8", "value_degrees": 106.0}
{"angle": "O7-C6-N8", "value_degrees": 126.3}
{"angle": "C6-N8-C9", "value_degrees": 114.6}
{"angle": "N8-C9-O10", "value_degrees": 124.1}
{"angle": "N8-C9-C11", "value_degrees": 107.5}
{"angle": "O10-C9-C11", "value_degrees": 128.4}

CC(=O)O[C@@H]1C(=O)NC(=O)[C@@H]1S(C)(=O)=O:

{"bond": "C1-C2", "length_angstrom": 1.491}
{"bond": "C2=O3", "length_angstrom": 1.201}
{"bond": "C2-O4", "length_angstrom": 1.365}
{"bond": "O4-C5", "length_angstrom": 1.403}
{"bond": "C5-C6", "length_angstrom": 1.524}
{"bond": "C6=O7", "length_angstrom": 1.196}
{"bond": "C6-N8", "length_angstrom": 1.389}
{"bond": "N8-C9", "length_angstrom": 1.375}
{"bond": "C9=O10", "length_angstrom": 1.204}
{"bond": "C9-C11", "length_angstrom": 1.526}
{"bond": "C11-S12", "length_angstrom": 1.810}
{"bond": "S12-C13", "length_angstrom": 1.761}
{"bond": "S12=O14", "length_angstrom": 1.432}
{"bond": "S12=O15", "length_angstrom": 1.432}
{"bond": "C11-C5", "length_angstrom": 1.537}

{"angle": "C1-C2-O3", "value_degrees": 127.3}
{"angle": "C1-C2-O4", "value_degrees": 110.6}
{"angle": "O3-C2-O4", "value_degrees": 122.1}
{"angle": "C2-O4-C5", "value_degrees": 113.9}
{"angle": "O4-C5-C6", "value_degrees": 109.5}
{"angle": "O4-C5-C11", "value_degrees": 116.7}
{"angle": "C6-C5-C11", "value_degrees": 104.5}
{"angle": "C5-C6-O7", "value_degrees": 127.9}
{"angle": "C5-C6-N8", "value_degrees": 105.9}
{"angle": "O7-C6-N8", "value_degrees": 126.1}
{"angle": "C6-N8-C9", "value_degrees": 114.9}
{"angle": "N8-C9-O10", "value_degrees": 125.9}
{"angle": "N8-C9-C11", "value_degrees": 107.2}
{"angle": "O10-C9-C11", "value_degrees": 126.8}

CC(=O)O[C@@H]1C(=O)NC(=O)[C@@H]1[N+](=O)[O-]:

{"bond": "C1-C2", "length_angstrom": 1.492}
{"bond": "C2=O3", "length_angstrom": 1.199}
{"bond": "C2-O4", "length_angstrom": 1.369}
{"bond": "O4-C5", "length_angstrom": 1.403}
{"bond": "C5-C6", "length_angstrom": 1.526}
{"bond": "C6=O7", "length_angstrom": 1.197}
{"bond": "C6-N8", "length_angstrom": 1.387}
{"bond": "N8-C9", "length_angstrom": 1.379}
{"bond": "C9=O10", "length_angstrom": 1.198}
{"bond": "C9-C11", "length_angstrom": 1.530}
{"bond": "C11-N12", "length_angstrom": 1.499}
{"bond": "N12=O13", "length_angstrom": 1.219}
{"bond": "N12-O14", "length_angstrom": 1.217}
{"bond": "C11-C5", "length_angstrom": 1.534}

{"angle": "C1-C2-O3", "value_degrees": 127.5}
{"angle": "C1-C2-O4", "value_degrees": 110.4}
{"angle": "O3-C2-O4", "value_degrees": 122.2}
{"angle": "C2-O4-C5", "value_degrees": 114.3}
{"angle": "O4-C5-C6", "value_degrees": 110.0}
{"angle": "O4-C5-C11", "value_degrees": 114.5}
{"angle": "C6-C5-C11", "value_degrees": 104.3}
{"angle": "C5-C6-O7", "value_degrees": 127.4}
{"angle": "C5-C6-N8", "value_degrees": 106.1}
{"angle": "O7-C6-N8", "value_degrees": 126.4}
{"angle": "C6-N8-C9", "value_degrees": 115.0}
{"angle": "N8-C9-O10", "value_degrees": 126.8}
{"angle": "N8-C9-C11", "value_degrees": 106.8}
{"angle": "O10-C9-C11", "value_degrees": 126.4}

CC(=O)O[C@@H]1C(=O)NC(=O)[C@H]1[N+](=O)[O-]:

{"bond": "C1-C2", "length_angstrom": 1.492}
{"bond": "C2=O3", "length_angstrom": 1.203}
{"bond": "C2-O4", "length_angstrom": 1.359}
{"bond": "O4-C5", "length_angstrom": 1.411}
{"bond": "C5-C6", "length_angstrom": 1.532}
{"bond": "C6=O7", "length_angstrom": 1.197}
{"bond": "C6-N8", "length_angstrom": 1.384}
{"bond": "N8-C9", "length_angstrom": 1.377}
{"bond": "C9=O10", "length_angstrom": 1.197}
{"bond": "C9-C11", "length_angstrom": 1.535}
{"bond": "C11-N12", "length_angstrom": 1.493}
{"bond": "N12=O13", "length_angstrom": 1.222}
{"bond": "N12-O14", "length_angstrom": 1.216}
{"bond": "C11-C5", "length_angstrom": 1.523}

{"angle": "C1-C2-O3", "value_degrees": 126.9}
{"angle": "C1-C2-O4", "value_degrees": 111.2}
{"angle": "O3-C2-O4", "value_degrees": 121.9}
{"angle": "C2-O4-C5", "value_degrees": 114.7}
{"angle": "O4-C5-C6", "value_degrees": 113.3}
{"angle": "O4-C5-C11", "value_degrees": 116.1}
{"angle": "C6-C5-C11", "value_degrees": 104.3}
{"angle": "C5-C6-O7", "value_degrees": 126.7}
{"angle": "C5-C6-N8", "value_degrees": 106.6}
{"angle": "O7-C6-N8", "value_degrees": 126.6}
{"angle": "C6-N8-C9", "value_degrees": 114.9}
{"angle": "N8-C9-O10", "value_degrees": 127.0}
{"angle": "N8-C9-C11", "value_degrees": 106.7}
{"angle": "O10-C9-C11", "value_degrees": 126.3}